## Computed electron affinities of radicals (isolated molecules, 298.15 K, ±0.02 eV)

radical: anion; electron affinity (eV)
C=C([O])c1n[nH]cc1O: C=C([O-])c1n[nH]cc1O; 2.369
C=C(O)c1n[nH]cc1[O]: C=C(O)c1n[nH]cc1[O-]; 2.510
CCOc1cc(CC[O])nnn1: CCOc1cc(CC[O-])nnn1; 2.512
C=C(O)C1=N[N]C=C1O: C=C(O)c1n[n-]cc1O; 3.016